Calculated vibrations (isolated molecules, harmonic)

C=C[C@@H](C[C@@H](C=C)C(C)C)C(C)C, C13H24:

Harmonic vibrations (cm^-1): 32, 41, 55, 67, 83, 92, 132, 200, 215, 228, 245, 256, 259, 273, 278, 305, 339, 365, 384, 392, 428, 449, 469, 513, 574, 688, 708, 802, 840, 873, 920, 927, 931, 931, 935, 943, 972, 973, 988, 1004, 1023, 1028, 1053, 1061, 1082, 1107, 1142, 1161, 1196, 1200, 1208, 1219, 1260, 1276, 1294, 1312, 1323, 1324, 1331, 1355, 1368, 1374, 1382, 1390, 1404, 1408, 1421, 1422, 1462, 1466, 1491, 1494, 1496, 1499, 1501, 1512, 1514, 1517, 1519, 1688, 1690, 2996, 3006, 3015, 3021, 3026, 3029, 3029, 3035, 3039, 3068, 3095, 3101, 3104, 3105, 3110, 3113, 3116, 3119, 3125, 3133, 3140, 3142, 3228, 3231
Zero-point energy: 213.3 kcal/mol
Entropy at 298.15 K (vibrations below 60 cm^-1 counted as 60): 536.6 J/(mol K)
Rotational constants (GHz): 1.056, 0.453, 0.409

C=C[C@@H](C[C@@H](C=C)C(C)C)OC(C)=O, C12H20O2:

Harmonic vibrations (cm^-1): 26, 43, 65, 70, 76, 85, 97, 116, 154, 198, 211, 221, 236, 245, 274, 301, 351, 388, 398, 418, 458, 513, 558, 588, 607, 644, 673, 730, 832, 862, 886, 927, 931, 932, 946, 954, 974, 993, 1003, 1019, 1027, 1035, 1051, 1069, 1072, 1118, 1137, 1157, 1190, 1213, 1256, 1281, 1287, 1311, 1321, 1325, 1339, 1362, 1375, 1392, 1404, 1409, 1417, 1425, 1454, 1462, 1480, 1488, 1489, 1492, 1508, 1514, 1515, 1688, 1697, 1796, 3024, 3029, 3032, 3035, 3049, 3058, 3064, 3099, 3104, 3106, 3110, 3114, 3133, 3140, 3142, 3152, 3165, 3179, 3227, 3254
Zero-point energy: 186.9 kcal/mol
Entropy at 298.15 K (vibrations below 60 cm^-1 counted as 60): 548.8 J/(mol K)
Rotational constants (GHz): 0.879, 0.500, 0.410

C=C[C@@H](C[C@@H](C=C)C(C)C)SC, C11H20S:

Harmonic vibrations (cm^-1): 33, 52, 62, 74, 88, 100, 122, 168, 192, 203, 230, 238, 268, 278, 304, 326, 352, 390, 436, 446, 491, 525, 648, 682, 735, 755, 838, 880, 930, 931, 936, 937, 957, 974, 981, 987, 991, 1016, 1024, 1043, 1089, 1116, 1141, 1169, 1186, 1199, 1231, 1271, 1273, 1295, 1318, 1322, 1348, 1355, 1359, 1373, 1384, 1406, 1422, 1458, 1461, 1473, 1484, 1493, 1494, 1499, 1511, 1522, 1683, 1690, 2998, 3017, 3028, 3030, 3034, 3040, 3056, 3081, 3098, 3103, 3114, 3122, 3125, 3128, 3140, 3141, 3145, 3151, 3232, 3235
Zero-point energy: 178.2 kcal/mol
Entropy at 298.15 K (vibrations below 60 cm^-1 counted as 60): 526.1 J/(mol K)
Rotational constants (GHz): 1.166, 0.450, 0.414

C=C[C@H](C[C@@H](C=C)C(C)C)c1ccc(F)cc1, C16H21F:

Harmonic vibrations (cm^-1): 25, 31, 50, 53, 70, 80, 101, 134, 175, 187, 210, 229, 250, 263, 283, 311, 349, 386, 393, 418, 422, 427, 442, 483, 496, 535, 580, 645, 664, 686, 738, 798, 828, 829, 852, 870, 875, 903, 931, 933, 939, 954, 961, 974, 974, 989, 1017, 1025, 1034, 1042, 1088, 1104, 1107, 1126, 1172, 1177, 1193, 1198, 1226, 1254, 1262, 1267, 1288, 1305, 1318, 1323, 1328, 1350, 1353, 1359, 1373, 1382, 1406, 1422, 1446, 1460, 1464, 1486, 1494, 1500, 1511, 1522, 1550, 1643, 1657, 1689, 1690, 3000, 3016, 3025, 3027, 3030, 3054, 3084, 3097, 3102, 3115, 3122, 3127, 3131, 3142, 3145, 3179, 3180, 3213, 3214, 3232, 3235
Zero-point energy: 205.6 kcal/mol
Entropy at 298.15 K (vibrations below 60 cm^-1 counted as 60): 571.1 J/(mol K)
Rotational constants (GHz): 0.849, 0.214, 0.196

C=C[C@@H](C[C@@H](C=C)C(C)C)c1ccc(F)cc1, C16H21F:

Harmonic vibrations (cm^-1): 21, 34, 40, 52, 68, 86, 105, 132, 172, 193, 214, 231, 247, 262, 302, 312, 357, 382, 394, 418, 422, 433, 441, 462, 509, 544, 578, 645, 670, 685, 730, 768, 828, 834, 849, 854, 882, 930, 933, 935, 940, 953, 968, 974, 974, 990, 1015, 1024, 1034, 1040, 1086, 1104, 1113, 1145, 1161, 1178, 1187, 1198, 1224, 1236, 1264, 1273, 1288, 1304, 1318, 1322, 1324, 1342, 1355, 1370, 1372, 1384, 1406, 1422, 1448, 1461, 1462, 1489, 1495, 1500, 1511, 1522, 1550, 1643, 1657, 1688, 1690, 2999, 3016, 3027, 3028, 3030, 3054, 3086, 3097, 3103, 3116, 3122, 3127, 3134, 3139, 3144, 3177, 3183, 3213, 3213, 3230, 3235
Zero-point energy: 205.6 kcal/mol
Entropy at 298.15 K (vibrations below 60 cm^-1 counted as 60): 569.1 J/(mol K)
Rotational constants (GHz): 0.541, 0.305, 0.256

C=C[C@H](C[C@@H](C=C)C(F)(F)F)SC, C9H13F3S:

Harmonic vibrations (cm^-1): 30, 54, 63, 73, 83, 93, 105, 164, 188, 208, 231, 263, 294, 314, 332, 364, 408, 472, 495, 554, 571, 647, 659, 727, 744, 805, 856, 884, 929, 937, 952, 978, 981, 982, 1019, 1022, 1063, 1109, 1119, 1143, 1188, 1214, 1232, 1259, 1290, 1302, 1320, 1328, 1353, 1359, 1360, 1399, 1460, 1467, 1473, 1492, 1500, 1684, 1697, 3042, 3049, 3057, 3071, 3103, 3131, 3139, 3146, 3147, 3148, 3159, 3236, 3241
Zero-point energy: 128.6 kcal/mol
Entropy at 298.15 K (vibrations below 60 cm^-1 counted as 60): 520.2 J/(mol K)
Rotational constants (GHz): 1.103, 0.374, 0.335